## Reaction thermochemistry, calculated (gas phase, 298.15 K, machine-learned potential, ±0.9 kcal/mol)

reaction	ΔH (kcal/mol)
N#Cc1cccc2cc(OC(=O)CCl)[nH]c12 + hydrogen chloride, Cl ⇌ CC(=O)Oc1cc2cccc(C#N)c2[nH]1 + chlorine, ClCl	21.7
acetic acid, CC(=O)O + N#Cc1cccc2cc(O)[nH]c12 ⇌ CC(=O)Oc1cc2cccc(C#N)c2[nH]1 + water, O	2.1
CC(=O)Oc1cc2ccc(Cl)c(C#N)c2[nH]1 + hydrogen chloride, Cl ⇌ CC(=O)Oc1cc2cccc(C#N)c2[nH]1 + chlorine, ClCl	27.4
CC(=O)Oc1cc2ccc([N+](=O)[O-])c(C#N)c2[nH]1 + water, O ⇌ CC(=O)Oc1cc2cccc(C#N)c2[nH]1 + nitric acid, O[N+](=O)[O-]	25.9
ethane, CC + CC(=O)Oc1cc2cccc(C(C)C)c2[nH]1 ⇌ CC(=O)Oc1cc2cccc(C(C)(C)C)c2[nH]1 + methane, C	-3.4
CC(=O)Oc1cc2ccc(Cl)c(C(C)(C)C)c2[nH]1 + hydrogen chloride, Cl ⇌ CC(=O)Oc1cc2cccc(C(C)(C)C)c2[nH]1 + chlorine, ClCl	23.1
CC(=O)Oc1[nH]c2c(C(C)(C)C)cccc2c1[N+](=O)[O-] + water, O ⇌ CC(=O)Oc1cc2cccc(C(C)(C)C)c2[nH]1 + nitric acid, O[N+](=O)[O-]	29.1
CC(=O)Oc1cc2cc(Cl)cc(C(C)(C)C)c2[nH]1 + hydrogen chloride, Cl ⇌ CC(=O)Oc1cc2cccc(C(C)(C)C)c2[nH]1 + chlorine, ClCl	30.0
NC(=O)c1cccc2cc(OC(=O)CCl)[nH]c12 + hydrogen chloride, Cl ⇌ CC(=O)Oc1cc2cccc(C(N)=O)c2[nH]1 + chlorine, ClCl	22.3
CC(=O)Oc1cc2ccc(Cl)c(C(N)=O)c2[nH]1 + hydrogen chloride, Cl ⇌ CC(=O)Oc1cc2cccc(C(N)=O)c2[nH]1 + chlorine, ClCl	27.2
CC(=O)Oc1[nH]c2c(C(N)=O)cccc2c1[N+](=O)[O-] + water, O ⇌ CC(=O)Oc1cc2cccc(C(N)=O)c2[nH]1 + nitric acid, O[N+](=O)[O-]	30.2
ethane, CC + NC(=O)c1cccc2cc(OC=O)[nH]c12 ⇌ CC(=O)Oc1cc2cccc(C(N)=O)c2[nH]1 + methane, C	-10.4
ethane, CC + Cc1cccc2cc(OC=O)[nH]c12 ⇌ CC(=O)Oc1cc2cccc(C)c2[nH]1 + methane, C	-11.5
acetic acid, CC(=O)O + Cc1cccc2cc(O)[nH]c12 ⇌ CC(=O)Oc1cc2cccc(C)c2[nH]1 + water, O	1.2
CC(=O)Oc1cc2ccc([N+](=O)[O-])c(C)c2[nH]1 + water, O ⇌ CC(=O)Oc1cc2cccc(C)c2[nH]1 + nitric acid, O[N+](=O)[O-]	29.8
ethane, CC + O=COc1cc2cccc(C=O)c2[nH]1 ⇌ CC(=O)Oc1cc2cccc(C=O)c2[nH]1 + methane, C	-10.5
CC(=O)Oc1cc2cccc(C=NO)c2[nH]1 + water, O ⇌ CC(=O)Oc1cc2cccc(C=O)c2[nH]1 + hydroxylamine, NO	12.2
O=Cc1cccc2cc(OC(=O)CCl)[nH]c12 + hydrogen chloride, Cl ⇌ CC(=O)Oc1cc2cccc(C=O)c2[nH]1 + chlorine, ClCl	22.2
COC(O)c1cccc2cc(OC(C)=O)[nH]c12 ⇌ CC(=O)Oc1cc2cccc(C=O)c2[nH]1 + methanol, CO	5.4
CC(=O)Oc1cc2c(Cl)ccc(CN)c2[nH]1 + hydrogen chloride, Cl ⇌ CC(=O)Oc1cc2cccc(CN)c2[nH]1 + chlorine, ClCl	30.5
CC(=O)Oc1cc2ccc([N+](=O)[O-])c(CN)c2[nH]1 + water, O ⇌ CC(=O)Oc1cc2cccc(CN)c2[nH]1 + nitric acid, O[N+](=O)[O-]	29.6
CC(=O)Oc1[nH]c2c(CN)cccc2c1[N+](=O)[O-] + water, O ⇌ CC(=O)Oc1cc2cccc(CN)c2[nH]1 + nitric acid, O[N+](=O)[O-]	29.7
CC(=O)Oc1cc2cccc(C(N)Cl)c2[nH]1 + hydrogen chloride, Cl ⇌ CC(=O)Oc1cc2cccc(CN)c2[nH]1 + chlorine, ClCl	33.1
CC(=O)Oc1cc2ccc(Cl)c(CO)c2[nH]1 + hydrogen chloride, Cl ⇌ CC(=O)Oc1cc2cccc(CO)c2[nH]1 + chlorine, ClCl	28.9
CC(=O)Oc1cc2cccc(C)c2[nH]1 + methanol, CO ⇌ CC(=O)Oc1cc2cccc(CO)c2[nH]1 + methane, C	-6.2
CC(=O)Oc1cc2cccc(C=O)c2[nH]1 + hydrogen, [H][H] ⇌ CC(=O)Oc1cc2cccc(CO)c2[nH]1	-11.6
acetic acid, CC(=O)O + OCc1cccc2cc(O)[nH]c12 ⇌ CC(=O)Oc1cc2cccc(CO)c2[nH]1 + water, O	2.0
ethane, CC + O=COc1cc2cccc(Cl)c2[nH]1 ⇌ CC(=O)Oc1cc2cccc(Cl)c2[nH]1 + methane, C	-10.7
CC(=O)Oc1cc2c(Cl)ccc(Cl)c2[nH]1 + hydrogen chloride, Cl ⇌ CC(=O)Oc1cc2cccc(Cl)c2[nH]1 + chlorine, ClCl	29.7
CC(=O)Oc1[nH]c2c(Cl)cccc2c1[N+](=O)[O-] + water, O ⇌ CC(=O)Oc1cc2cccc(Cl)c2[nH]1 + nitric acid, O[N+](=O)[O-]	28.6
CC(=O)Oc1cc2cc([N+](=O)[O-])cc(Cl)c2[nH]1 + water, O ⇌ CC(=O)Oc1cc2cccc(Cl)c2[nH]1 + nitric acid, O[N+](=O)[O-]	31.2